Computed conformers (gas phase, atoms numbered as in the SMILES, hydrogens last, machine-learned potential, ±0.4 kJ/mol)

**COCC(=O)/C=C\CC(C)(C)C**

| conformer | shape | ΔE (kJ/mol) |
| --- | --- | --- |
| 1 | C1-O2-C3-C4 71°; O2-C3-C4-O5 -150°; C3-C4-C6-C7 -169°; C6-C7-C8-C9 -107°; C7-C8-C9-C10 65° | 0.00 |
| 2 | C1-O2-C3-C4 71°; O2-C3-C4-O5 -148°; C3-C4-C6-C7 -179°; C6-C7-C8-C9 102°; C7-C8-C9-C10 -65° | 0.13 |
| 3 | C1-O2-C3-C4 -70°; O2-C3-C4-O5 146°; C3-C4-C6-C7 -177°; C6-C7-C8-C9 -104°; C7-C8-C9-C10 -178° | 0.14 |
| 4 | C1-O2-C3-C4 -179°; O2-C3-C4-O5 175°; C3-C4-C6-C7 164°; C6-C7-C8-C9 108°; C7-C8-C9-C10 178° | 0.85 |
| 5 | C1-O2-C3-C4 75°; O2-C3-C4-O5 -2°; C3-C4-C6-C7 -169°; C6-C7-C8-C9 -107°; C7-C8-C9-C10 63° | 2.23 |

**Sc1cccc2nc(CO[C@H]3CCCc4ncnnc43)[nH]c12**

| conformer | shape | ΔE (kJ/mol) |
| --- | --- | --- |
| 1 | H23-S1-C2-C3 149°; N7-C8-C9-O10 -159°; C8-C9-O10-C11 74°; C9-O10-C11-C12 95°; hydrogen bond N21-H···N19 2.03 Å | 0.00 |
| 2 | H23-S1-C2-C3 -151°; N7-C8-C9-O10 -166°; C8-C9-O10-C11 74°; C9-O10-C11-C12 94°; hydrogen bond N21-H···N19 1.97 Å | 1.41 |
| 3 | H23-S1-C2-C3 -126°; N7-C8-C9-O10 -94°; C8-C9-O10-C11 -58°; C9-O10-C11-C12 175°; hydrogen bond N21-H···N19 2.07 Å | 2.05 |
| 4 | H23-S1-C2-C3 -113°; N7-C8-C9-O10 107°; C8-C9-O10-C11 -57°; C9-O10-C11-C12 -50° | 3.22 |
| 5 | H23-S1-C2-C3 -7°; N7-C8-C9-O10 -163°; C8-C9-O10-C11 73°; C9-O10-C11-C12 94°; hydrogen bond N21-H···N19 2.01 Å | 6.17 |

**CN[C@H](c1cccc(CSc2ncn[nH]2)c1)C(F)(F)F**

| conformer | shape | ΔE (kJ/mol) |
| --- | --- | --- |
| 1 | C1-N2-C3-C4 -69°; N2-C3-C4-C5 -38°; C7-C8-C9-S10 -109°; C8-C9-S10-C11 49°; C9-S10-C11-N12 77° | 0.00 |
| 2 | C1-N2-C3-C4 -69°; N2-C3-C4-C5 -37°; C7-C8-C9-S10 105°; C8-C9-S10-C11 -70°; C9-S10-C11-N12 -36° | 2.36 |
| 3 | C1-N2-C3-C4 -68°; N2-C3-C4-C5 142°; C7-C8-C9-S10 -86°; C8-C9-S10-C11 178°; C9-S10-C11-N12 0° | 5.64 |
| 4 | C1-N2-C3-C4 -63°; N2-C3-C4-C5 131°; C7-C8-C9-S10 -108°; C8-C9-S10-C11 69°; C9-S10-C11-N12 32° | 5.94 |
| 5 | C1-N2-C3-C4 -63°; N2-C3-C4-C5 -49°; C7-C8-C9-S10 -105°; C8-C9-S10-C11 69°; C9-S10-C11-N12 38° | 6.10 |

**C=CC/C=C/[C@H]1C[C@H]1[C@@H]1CO1**

| conformer | shape | ΔE (kJ/mol) |
| --- | --- | --- |
| 1 | C1-C2-C3-C4 116°; C2-C3-C4-C5 114°; C4-C5-C6-C7 22°; C7-C8-C9-C10 -127° | 0.00 |
| 2 | C1-C2-C3-C4 8°; C2-C3-C4-C5 -112°; C4-C5-C6-C7 152°; C7-C8-C9-C10 110° | 0.09 |
| 3 | C1-C2-C3-C4 -118°; C2-C3-C4-C5 -119°; C4-C5-C6-C7 24°; C7-C8-C9-C10 -125° | 0.82 |
| 4 | C1-C2-C3-C4 -119°; C2-C3-C4-C5 12°; C4-C5-C6-C7 26°; C7-C8-C9-C10 -128° | 1.90 |
| 5 | C1-C2-C3-C4 -119°; C2-C3-C4-C5 121°; C4-C5-C6-C7 27°; C7-C8-C9-C10 -124° | 1.95 |